## Geometry, computed (gas phase, Å, at the energy minimum)

51
C19H29NOS
H -1.2881 -3.9338 -0.0375
H 1.3795 7.3443 -0.0644
H -0.2918 -3.4775 3.5644
C -2.4307 -0.6869 -0.1379
H 1.9176 -2.4753 -1.1024
H -0.4602 -0.2099 1.7566
H -2.3662 1.4566 0.0493
C -0.9417 -4.7281 1.9422
C 0.6100 5.5728 -2.8365
C 1.5334 -2.3486 -0.0842
H -1.6803 -1.7472 -1.8752
H -0.7148 1.9702 -1.3468
H -1.4000 -5.6981 0.0601
H -1.6874 0.0035 -2.0409
H 2.7220 -3.9333 0.5911
O 0.1831 -1.9432 -0.1357
C 1.3143 -3.5821 2.1553
N 0.9424 2.8327 -0.3665
C -0.0394 -0.7764 -0.9182
C -0.8646 -4.8227 0.4270
C -2.1255 0.5793 0.6560
H 1.8138 -2.7042 2.5757
H 2.1486 -1.5929 0.4229
H -2.3002 -1.5588 0.5076
H -3.4694 -0.6869 -0.4707
H 0.3838 3.4450 -2.9284
H 0.3907 5.6980 -3.8879
C -0.6572 0.6195 1.0735
H -0.6081 -2.6112 2.0672
C -1.5002 -0.8141 -1.3403
C 0.3032 1.7132 -1.0293
C 0.6047 4.2902 -2.2936
H 1.3187 0.3843 0.2587
H -2.7595 0.6322 1.5420
H 0.6029 -0.8229 -1.8068
H -1.9911 -4.6554 2.2381
H 1.7425 -4.4596 2.6451
C 0.2976 0.4888 -0.1190
C 0.8861 6.6814 -2.0492
C 0.8884 4.1000 -0.9384
H -0.5409 -5.6458 2.3798
C 1.1635 6.4937 -0.6960
H 1.3922 5.0851 0.9036
C 1.6659 -3.6616 0.6680
H 0.8852 7.6732 -2.4764
S 0.8320 -5.0446 -0.1634
C 1.1670 5.2228 -0.1467
H -0.4514 1.5343 1.6348
H 0.8666 1.4747 -1.9356
C -0.1770 -3.5238 2.4799
H 0.7897 2.8489 0.6286

Structure: c1ccc(NC[C@H]2CCCC[C@@H]2OC[C@H]2CCCCS2)cc1

56
C18H34NOPS
H -2.2668 0.3423 0.8509
H 0.7501 -0.3939 -0.4083
C 1.2872 0.1264 -2.9818
H 0.6573 -0.7540 -2.8519
H 3.7519 -4.2580 1.9366
H 1.0382 2.3701 -0.5073
C 3.7129 -1.3141 1.9620
C -2.8258 0.3261 -0.0852
C 1.7451 -3.5081 2.1002
H -1.3346 0.3570 -4.2043
C 2.3421 0.4951 0.7441
C 0.8609 0.3939 0.3356
H 3.0061 0.1836 -0.0644
C 3.0463 -3.6965 1.3199
H -6.3139 1.3305 1.5386
N 0.1518 -0.0751 1.5396
H -0.2092 -2.6616 1.7139
H -0.2831 2.1706 0.6118
H -4.1689 1.5493 -1.2239
H 2.5989 0.2506 2.8568
H 0.8276 -1.1368 3.2129
C 3.6980 -2.3879 0.8737
H -1.0486 3.6833 -1.4033
C -3.6093 1.6154 -0.2806
H 3.8493 -1.7887 2.9380
H 2.8506 -4.3101 0.4375
H -5.3489 -0.0561 1.0090
P 0.3371 1.7013 -2.9686
H 4.5808 -0.6658 1.8217
H 3.1814 -2.0017 -0.0087
H 1.7856 0.0634 -3.9497
H 4.7182 -2.6005 0.5508
C 0.2434 1.6786 -0.2100
H -0.2477 1.2937 -5.2541
H -6.1283 0.9931 -0.1959
H -3.4835 -0.5429 -0.0799
H 2.6015 1.5263 0.9907
H 1.9698 -3.2653 3.1425
C 1.0721 -1.0464 2.1517
H 1.2134 -4.4602 2.1248
S -1.6953 0.0310 -1.4609
H -1.5767 2.0996 -4.4319
H -2.2009 2.8909 0.6608
C -1.6614 2.7778 -1.4441
H 0.0756 0.7199 2.1691
H 0.9453 -2.3760 0.4400
O -4.5146 1.8418 0.7879
C -0.8305 1.3135 -4.3326
H -3.3001 3.7152 -0.4218
C -0.7181 1.5610 -1.4212
H -2.1936 2.7954 -2.3973
C 0.8376 -2.4214 1.5264
C -5.6265 0.9747 0.7765
C -2.6884 2.8190 -0.3138
C 2.4798 -0.4075 1.9918
H 2.0591 0.1381 -2.2145

Structure: CO[C@H]1CC[C@](C[C@H]2C[C@@H]3CCCCC[C@@H]3N2)(P(C)C)SC1

56
C18H34NOPS
H 1.1750 -2.1163 0.7982
H -1.9753 -4.6074 -2.2604
H -2.9615 -3.7589 -1.0719
H 2.7890 3.8307 3.7823
C -2.4586 -1.1990 -2.0411
C -3.0490 -2.6140 1.2598
C 2.8483 1.3394 1.4591
C -2.1038 -3.6626 -1.7337
H -3.5243 -2.5780 2.2407
H 1.3445 0.7574 -1.3909
C 1.2775 1.1484 -0.3752
H -0.3578 -0.8105 -2.1754
S -0.5726 -3.4389 -0.8014
H 0.2859 0.2897 1.3396
H -2.9709 -2.3180 -5.2554
H -4.7022 -2.6445 -5.0262
C -2.3724 -2.5528 -2.7289
H -3.8068 -2.3737 0.5175
C -0.6809 -2.2003 2.5756
C 2.7933 3.5370 2.7321
H 1.2234 4.9908 2.4853
H 0.4328 1.8372 -0.3533
C 2.1929 2.1383 2.5832
C 2.5934 1.8461 0.0243
H 1.1111 2.1996 2.4343
H -3.9984 -1.1446 -4.4023
H -1.2850 -2.2700 3.4804
H -3.2600 -1.2315 -1.2994
H 1.3395 5.0717 -0.0323
H 3.8466 3.4909 2.4412
C -3.8177 -2.2087 -4.5710
N 2.3315 -0.0358 1.4550
H 3.9201 1.3071 1.6693
C 1.6022 4.1814 0.5415
H 3.6234 3.7406 -0.0632
H -2.7329 -0.4353 -2.7700
H 2.3438 1.5632 3.4971
H 2.4348 3.4877 -1.3157
H 0.2136 -1.6242 2.8073
H -0.3986 -3.2082 2.2644
C 1.0918 0.0100 0.6580
H 2.9969 -0.6219 0.9591
O -3.5881 -2.9078 -3.3679
H 1.3969 -1.5085 -0.8332
H 0.6744 3.6157 0.6463
H -1.5636 -2.5290 -3.4720
P -1.7013 -1.3667 1.2968
C -0.6603 -1.6979 -0.2519
H 3.3897 1.4054 -0.5837
H -1.2065 0.2222 -1.0298
C 2.0848 4.6250 1.9221
C 2.6170 3.3525 -0.2469
C -1.1330 -0.8015 -1.4023
C 0.8115 -1.3760 0.0827
H -2.6653 -3.6208 1.0914
H 2.7615 5.4754 1.8111

Structure: CO[C@H]1CC[C@@](C[C@@H]2C[C@H]3CCCCC[C@H]3N2)(P(C)C)SC1

30
C8H14N4O3S
C 0.5125 0.8454 0.8326
H -3.6661 -0.7397 -0.9350
O 3.4893 -0.5916 2.8721
N -1.6299 1.8129 1.1926
N 1.5673 -1.9293 2.1047
C -1.2070 0.4230 -0.5841
H -1.5069 1.4600 -3.1046
H 2.3022 1.6025 1.6916
H -2.4567 -2.0079 -0.7070
H -0.9118 -0.8060 -2.2510
N -2.0574 1.1902 0.0965
C 1.9469 0.6728 1.2393
N 0.0812 0.2207 -0.2563
C -2.8357 -1.2631 -1.4065
O 1.1751 -0.0451 3.6228
H 2.0375 -2.2181 1.2539
H -3.2072 -1.7821 -2.2888
H 0.5603 -1.9845 2.0533
H -0.0601 2.1512 2.4679
C 2.8850 0.2965 0.0903
H -2.6466 0.2487 -3.6978
C -0.3696 1.6454 1.5653
S 2.0926 -0.4831 2.6214
C -2.2824 0.7556 -2.8054
C -1.7486 -0.2669 -1.8053
O 2.6052 -0.9703 -0.4717
H 3.9017 0.2597 0.4710
H 1.7111 -0.8951 -0.8307
H -3.1032 1.3171 -2.3629
H 2.8215 1.0812 -0.6683

Structure: CC(C)c1nncc([C@H](CO)S(N)(=O)=O)n1

43
C13H24N2O2S2
H 0.6175 1.4786 0.7029
C 3.0373 -0.7900 -0.2744
O 5.0126 -1.9786 -0.9937
H 3.6958 -1.0176 1.6252
H 2.9844 1.1582 0.6102
H -3.8987 3.0519 -1.0213
H 2.3887 1.1368 -1.0347
S -1.7072 2.8750 0.0605
H -3.6322 -1.3482 1.1334
H 0.1059 -0.4855 2.2494
H 2.4374 -1.3973 -0.9575
C 1.7774 -1.6704 1.5850
H 1.6602 0.2735 2.5019
H -2.1893 -1.3384 -1.5625
C -2.0934 1.1548 -0.4676
N 3.1041 -1.5397 0.9832
H -1.3528 -0.0760 1.0806
H 0.1691 1.2734 -1.9874
H -0.5803 -0.2670 -2.4347
H 5.0564 -0.0808 -0.1606
C 0.9742 0.4618 0.4815
C 0.2086 0.1853 -1.8374
C -1.3478 -0.0851 -0.0100
H -4.1274 -2.2144 -0.3161
C 2.3868 0.5774 -0.0991
N 0.0460 -0.2145 -0.4455
H 1.1756 -2.2909 0.9202
H 4.6847 -2.4951 -0.2481
H 4.4337 -0.2143 -1.8094
H -1.6661 -2.1947 -0.1188
C -3.4688 1.2719 0.1726
C -3.6185 -1.3211 0.0418
O -4.3212 3.4067 0.9670
C 4.4429 -0.6974 -0.8326
C -3.5848 2.7698 -0.0153
H 1.1536 -0.1799 -2.2310
S -4.6489 0.0833 -0.4873
H -4.5270 4.2982 0.6793
H 1.8765 -2.1984 2.5332
H -2.2003 1.1572 -1.5528
C -2.1767 -1.2965 -0.4719
H -3.3709 1.1055 1.2488
C 1.0829 -0.3274 1.7931

Structure: CN([C@H]1CCN[C@H](CO)C1)[C@@H]1CCS[C@H]2[C@H]1S[C@@H]2O

43
C13H24N2O2S2
H 3.9804 2.2739 1.4571
O -2.4442 -2.6443 -3.5628
H -1.9717 -2.3099 0.4146
O 3.8092 2.0571 2.3809
N 3.6120 0.5945 0.0098
H -2.9317 1.0990 1.4539
H 4.5539 0.2216 0.0514
C -2.9465 0.3946 0.6219
C -2.2804 -2.6594 -2.1902
H 2.8262 -0.9479 1.2532
H 4.6247 0.1555 2.4488
H 2.9291 -0.9304 -1.3080
H 1.6341 1.8213 -1.3850
H 0.7547 -0.8052 -0.1504
H -3.2173 0.9545 -0.2744
C 3.6477 0.6536 2.4109
C 0.7588 0.2883 -0.1401
H 1.5233 1.7961 1.2197
C -4.0306 -0.6518 0.8743
C -1.7353 -1.5310 -0.3115
H 3.1107 0.4061 3.3262
C -1.5370 -0.2071 0.4376
S -0.5794 -2.2877 -1.5286
S -4.4836 -1.5571 -0.6485
H -0.7609 2.2878 1.1941
H -3.7263 -1.3572 1.6480
H 0.9150 0.3527 2.0279
C -0.8224 2.1102 0.1121
C 2.8806 0.1515 1.1972
H 1.0955 0.3745 -2.2499
H -4.9470 -0.1686 1.2057
H -1.7795 2.4822 -0.2418
H -2.6971 -0.5874 -1.9665
C 1.5802 0.7315 -1.3416
H -1.1444 -0.4420 1.4402
C -2.8272 -1.4943 -1.3708
H -0.0473 2.7031 -0.3680
H -2.6202 -3.6285 -1.8341
C 1.4625 0.7096 1.1517
N -0.6465 0.7118 -0.2649
C 2.9857 0.1662 -1.2398
H 3.5996 0.5178 -2.0682
H -2.1073 -1.8056 -3.8921

Structure: CN([C@H]1CCN[C@@H](CO)C1)[C@H]1CCS[C@H]2[C@H]1S[C@@H]2O